## Calculated effects of one substituent (isolated molecules, 298.15 K, from a machine-learned potential, ±0.6 kcal/mol)

### Bond dissociation enthalpy

| substituent | molecule | product | bond dissociation enthalpy (kcal/mol) |
| --- | --- | --- | --- |
| H | C=CCC(O)OC | C=CCC([O])O + [CH3] | 85.1 |
| methoxy | C=CCC(O)(OC)OC | C=CCC([O])(O)OC + [CH3] | 87.5 |
| 2-thienyl | C=CCC(O)(OC)c1cccs1 | C=CCC([O])(O)c1cccs1 + [CH3] | 85.8 |
| 4-nitrophenyl | C=CCC(O)(OC)c1ccc([N+](=O)[O-])cc1 | C=CCC([O])(O)c1ccc([N+](=O)[O-])cc1 + [CH3] | 86.1 |
| methyl | C=CCC(C)(O)OC | C=CCC(C)([O])O + [CH3] | 84.1 |
| dimethylamino | C=CCC(O)(OC)N(C)C | C=CCC([O])(O)N(C)C + [CH3] | 84.0 |
| 2-furyl | C=CCC(O)(OC)c1ccco1 | C=CCC([O])(O)c1ccco1 + [CH3] | 86.1 |

### Hydrogenation of the C=O bond with [H][H]

| substituent | molecule | product | reaction enthalpy (kcal/mol) |
| --- | --- | --- | --- |
| trifluoromethyl | CSC(=O)C(=O)C(F)(F)F | CSC(=O)C(O)C(F)(F)F | -28.0 |
| cyano | CSC(=O)C(=O)C#N | CSC(=O)C(O)C#N | -24.3 |
| benzyl | CSC(=O)C(=O)Cc1ccccc1 | CSC(=O)C(O)Cc1ccccc1 | -19.6 |
| fluoromethyl | CSC(=O)C(=O)CF | CSC(=O)C(O)CF | -22.1 |
| H | CSC(=O)C=O | CSC(=O)CO | -26.0 |
| ethyl | CCC(=O)C(=O)SC | CCC(O)C(=O)SC | -18.4 |
| carboxy | CSC(=O)C(=O)C(=O)O | CSC(=O)C(O)C(=O)O | -30.0 |

### Hydrolysis of the C(=O)-O bond with O

| substituent | molecule | product | reaction enthalpy (kcal/mol) |
| --- | --- | --- | --- |
| methyl | CC(=O)OC(C)CC#N | CC(=O)O + CC(O)CC#N | 2.9 |
| cyclopropyl | CC(=O)OC(CC#N)C1CC1 | CC(=O)O + N#CCC(O)C1CC1 | 2.9 |
| carboxy | CC(=O)OC(CC#N)C(=O)O | CC(=O)O + N#CCC(O)C(=O)O | -0.1 |
| benzyl | CC(=O)OC(CC#N)Cc1ccccc1 | CC(=O)O + N#CCC(O)Cc1ccccc1 | 3.1 |
| dimethylamino | CC(=O)OC(CC#N)N(C)C | CC(=O)O + CN(C)C(O)CC#N | 2.4 |
| methylsulfonyl | CC(=O)OC(CC#N)S(C)(=O)=O | CC(=O)O + CS(=O)(=O)C(O)CC#N | 0.3 |
| 2-furyl | CC(=O)OC(CC#N)c1ccco1 | CC(=O)O + N#CCC(O)c1ccco1 | 2.8 |
| H | CC(=O)OCCC#N | CC(=O)O + N#CCCO | 3.0 |